Reaction enthalpies from bond strengths (computed, isolated molecules, 298.15 K, bond dissociation enthalpies in kJ/mol, from a machine-learned potential, ±2 kJ/mol)

nitrocyclopentane (O=[N+]([O-])C1CCCC1) + methane (C) -> methylcyclopentane (CC1CCCC1) + O=[NH+][O-]: ΔH 36.7 kJ/mol
  broken: C-N in nitrocyclopentane (O=[N+]([O-])C1CCCC1) 253.8, C-H in methane (C) 438.0
  formed: C-C in methylcyclopentane (CC1CCCC1) 360.6, N-H in O=[NH+][O-] 294.5